Torsional profiles (calculated, isolated molecules, the rest relaxed at each angle, atoms numbered as in the SMILES, hydrogens last, ±0.4 kJ/mol)

CC(=O)NC[SiH3]

C1-C2-N4-C5 angle (degrees): torsional energy (kJ/mol)
0: 13
15: 13
30: 13
45: 18
60: 28
75: 42
90: 55
105: 47
120: 29
135: 13
150: 7
165: 1
180: 0
195: 1
210: 7
225: 13
240: 29
255: 47
270: 55
285: 42
300: 28
315: 18
330: 13
345: 13

CC(N)=S

C1-C2-N3-H8 angle (degrees): torsional energy (kJ/mol)
0: 0
15: 1
30: 2
45: 8
60: 18
75: 31
90: 47
105: 48
120: 31
135: 17
150: 6
165: 1
180: 0
195: 1
210: 6
225: 17
240: 31
255: 48
270: 47
285: 31
300: 18
315: 8
330: 2
345: 1

S[C@@H]1C=N1

H5-S1-C2-C3 angle (degrees): torsional energy (kJ/mol)
0: 4
15: 4
30: 4
45: 6
60: 7
75: 7
90: 5
105: 4
120: 2
135: 0
150: 0
165: 1
180: 4
195: 6
210: 7
225: 7
240: 7
255: 6
270: 6
285: 5
300: 5
315: 5
330: 4
345: 4